Geometry, calculated (gas phase, Å, at the energy minimum)

50
C16H29N3O2
H -1.167 -1.448 -0.720
C -0.034 1.988 -1.643
C 0.407 -1.573 1.631
C -2.659 2.821 -0.557
H 0.500 0.095 3.734
H 1.417 0.741 2.362
N -0.327 -0.306 1.817
H -0.098 1.507 2.838
C -0.396 -2.650 0.903
C -1.674 -0.496 2.339
H 0.774 2.193 -2.345
N 1.888 -2.519 -1.443
C -1.381 2.989 0.259
N 0.335 0.771 -0.934
C -2.537 1.639 -1.513
H 1.639 -2.527 -2.426
H -1.683 -1.091 3.264
H 3.393 -1.034 -1.612
H 0.753 3.218 -0.063
H -3.446 1.529 -2.105
H 3.168 -2.121 1.910
C -0.390 -2.197 -0.553
C 1.011 -1.575 -0.763
C 2.708 -2.342 0.947
C 0.856 -0.286 -1.592
H 1.995 -0.343 0.762
H -0.549 -3.012 -1.256
H -1.256 2.113 0.903
H 2.308 -3.359 0.983
H 0.752 -1.938 2.611
H -0.006 0.604 0.011
C 3.267 -2.089 -1.336
H -2.310 -0.982 1.604
C 0.413 0.551 2.737
H -1.219 0.945 -3.096
C 1.585 -1.348 0.670
O 1.150 -0.266 -2.780
H -0.261 4.066 -1.222
H 0.150 -3.588 0.996
H -2.103 0.480 2.560
C -0.163 3.140 -0.651
H 3.882 -2.702 -1.991
O 3.745 -2.261 -0.010
C -1.332 1.802 -2.433
H -1.457 3.854 0.919
H -2.839 3.733 -1.135
H -3.516 2.690 0.106
H -1.477 2.684 -3.065
H -2.428 0.717 -0.931
H -1.391 -2.818 1.309
SMILES: CN(C)[C@H]1CC[C@]2(C(=O)NC3CCCCC3)NCOC[C@H]12